Calculated positions (Å) and forces (kcal/mol/Å, ±0.2), distorted molecules. Atoms in the order of the SMILES, hydrogens last

O=C1NC(=O)[C@H](B(O)O)[C@@H]1[SiH3]

Energy above the relaxed shape: 61.2 kcal/mol

19
positions, forces
O -0.429 3.083 0.544 5.0 65.8 5.0
C -0.158 1.955 0.719 -31.9 -70.7 -13.3
N 0.629 1.355 1.692 -52.6 -6.1 -61.1
C 0.529 -0.057 1.602 -14.3 67.1 -25.5
O 1.263 -0.664 2.286 35.4 -73.7 40.9
C -0.511 -0.536 0.516 136.1 93.9 -20.5
B 0.109 -1.759 -0.231 24.1 -54.1 38.3
O 0.964 -2.737 0.382 -15.9 75.0 37.7
O -0.512 -1.936 -1.392 31.0 -119.2 -87.0
C -0.827 0.849 -0.209 -6.5 -37.5 121.3
Si -0.240 0.991 -1.808 36.7 15.8 -139.0
H 1.139 1.939 2.313 13.3 -5.3 15.4
H -1.221 -0.894 1.085 -98.6 -38.5 60.2
H 1.236 -2.338 1.331 -16.8 -27.1 -68.2
H -0.192 -2.930 -1.918 -30.9 104.2 57.2
H -1.902 0.948 -0.189 -6.6 14.4 0.6
H -1.096 0.245 -2.827 7.6 11.3 15.0
H 1.160 0.437 -2.043 -13.0 5.6 11.7
H -0.187 2.456 -2.278 -2.1 -21.0 11.3

FC(F)(F)c1ccc([C@@H]2N[C@H]2C(F)(F)F)cc1

Energy above the relaxed shape: 13.2 kcal/mol

24
positions, forces
F 3.666 1.455 -2.713 -2.0 4.6 10.5
C 3.059 2.137 -1.717 41.1 -49.1 31.1
F 4.033 2.565 -0.851 -4.8 -13.1 -9.8
F 2.553 3.188 -2.196 -31.4 67.0 -38.7
C 2.036 1.330 -1.005 -17.9 -34.3 14.7
C 1.732 -0.012 -1.332 65.3 27.1 -62.2
C 0.795 -0.743 -0.698 -14.0 32.4 38.4
C 0.123 -0.172 0.371 -17.9 37.8 25.7
C -0.944 -0.880 1.138 -15.0 -25.3 -25.8
N -1.073 -2.347 0.876 5.2 48.8 -43.3
C -2.136 -1.430 0.353 35.5 -10.0 50.9
C -3.463 -1.468 1.050 14.5 -17.3 -16.6
F -3.387 -1.658 2.357 8.7 -2.0 16.0
F -4.131 -0.363 0.855 -17.9 25.3 -6.6
F -4.175 -2.484 0.559 -10.8 -6.3 -4.0
C 0.356 1.188 0.726 19.0 -32.6 -14.5
C 1.343 1.907 0.052 -7.3 19.4 10.1
H 2.332 -0.448 -2.187 -20.7 9.5 26.4
H 0.590 -1.716 -0.935 -8.0 -52.8 -15.6
H -1.164 -0.534 2.148 2.8 -1.0 -6.8
H -1.356 -2.798 1.694 -17.4 -19.0 34.8
H -2.174 -1.335 -0.710 -1.1 2.0 -9.6
H -0.131 1.613 1.583 -5.7 3.1 2.5
H 1.544 2.942 0.377 -0.3 -14.3 -7.5